Calculated tautomers (gas phase, 298.15 K, machine-learned potential, ±1.7 kJ/mol):

tautomer A,tautomer B,ΔH (A to B) (kJ/mol),ΔG (A to B) (kJ/mol),B at equilibrium (%)
OCC=C1N=CN=CN1,OCCc1ncncn1,-72.1,-71.5,>99
OCCc1n[nH]nc1F,OCCc1nn[nH]c1F,28.6,28.8,<1
OCCc1[nH]nnc1F,OCCc1nn[nH]c1F,17.7,18.8,<1